Reaction thermochemistry (computed, gas phase, 298.15 K, ±1.8 to 5 kJ/mol):

| reaction | ΔH (kJ/mol) | Gibbs energy of reaction (kJ/mol) |
| --- | --- | --- |
| C1COC(C2CO2)=N1 + ClCl = ClC1(C2=NCCO2)CO1 + Cl | -114 | -114 |
| C1COC(C2CO2)=N1 + O = OCC(O)C1=NCCO1 | -105 | -59 |
| C1COC(C2CO2)=N1 + ClCl = ClC1OC1C1=NCCO1 + Cl | -121 | -121 |
| C1COC(C2CO2)=N1 + [H][H] = C1COC(C2CO2)N1 | -52 | -14 |
| NCC1CCCC1C(=O)O + CO = COC(=O)C1CCCC1CN + O | -12 | -11 |
| NCC1CCCC1C(=O)O + C = CC1CCCC1CN + O=CO | 55 | 40 |
| NCC1CCCC1C(=O)O + CN = CNC(=O)C1CCCC1CN + O | -28 | -28 |
| NCC1CCCC1C(=O)O + C = CC1CCCC1C(=O)O + CN | 32 | 19 |
| NCC1CCCC1C(=O)O = NCC1CCCC1 + O=C=O | -5 | -57 |
| NCC1CCCC1C(=O)O + ClCl = NC(Cl)C1CCCC1C(=O)O + Cl | -144 | -145 |
| NCC1CCCC1C(=O)O + ClCl = NCC1(Cl)CCCC1C(=O)O + Cl | -123 | -124 |
| CC(=O)c1ccc2nc(-c3ccccc3)[nH]c2c1 + C = CC=O + Cc1ccc2nc(-c3ccccc3)[nH]c2c1 | 49 | 36 |
| CC(=O)c1ccc2nc(-c3ccccc3)[nH]c2c1 + O[N+](=O)[O-] = CC(=O)c1ccc2nc(-c3cccc([N+](=O)[O-])c3)[nH]c2c1 + O | -125 | -118 |
| CC(=O)c1ccc2nc(-c3ccccc3)[nH]c2c1 + O = CC(O)(O)c1ccc2nc(-c3ccccc3)[nH]c2c1 | -9 | 40 |
| CC(=O)c1ccc2nc(-c3ccccc3)[nH]c2c1 + C#N = CC(O)(C#N)c1ccc2nc(-c3ccccc3)[nH]c2c1 | -31 | 17 |
| CC(=O)c1ccc2nc(-c3ccccc3)[nH]c2c1 + ClCl = CC(=O)c1ccc2nc(-c3ccc(Cl)cc3)[nH]c2c1 + Cl | -122 | -119 |
| CC(=O)c1ccc2nc(-c3ccccc3)[nH]c2c1 + CO = COC(C)(O)c1ccc2nc(-c3ccccc3)[nH]c2c1 | -27 | 29 |
| CC(=O)c1ccc2nc(-c3ccccc3)[nH]c2c1 + ClCl = O=C(CCl)c1ccc2nc(-c3ccccc3)[nH]c2c1 + Cl | -101 | -98 |
| CC(=O)c1ccc2nc(-c3ccccc3)[nH]c2c1 + CN = CN=C(C)c1ccc2nc(-c3ccccc3)[nH]c2c1 + O | 5 | 8 |
| CS(=O)(=O)c1nnn[nH]1 + ClCl = O=S(=O)(CCl)c1nnn[nH]1 + Cl | -91 | -89 |
| CC(=O)c1nc(C#N)c[nH]1 + O = CC(O)(O)c1nc(C#N)c[nH]1 | -6 | 42 |
| CC(=O)c1nc(C#N)c[nH]1 + O = CC(=O)c1nc(C(N)=O)c[nH]1 | -98 | -51 |
| CC(=O)c1nc(C#N)c[nH]1 + O[N+](=O)[O-] = CC(=O)c1nc(C#N)c([N+](=O)[O-])[nH]1 + O | -87 | -81 |
| CC(=O)c1nc(C#N)c[nH]1 + ClCl = N#Cc1c[nH]c(C(=O)CCl)n1 + Cl | -96 | -93 |
| CC(=O)c1nc(C#N)c[nH]1 + ClCl = CC(=O)c1nc(C#N)c(Cl)[nH]1 + Cl | -102 | -101 |
| CC(=O)c1nc(C#N)c[nH]1 + C = C#N + CC(=O)c1nc(C)c[nH]1 | 24 | 21 |
| CC(=O)c1nc(C#N)c[nH]1 + CN = CN=C(C)c1nc(C#N)c[nH]1 + O | -15 | -10 |
| CC(=O)c1nc(C#N)c[nH]1 + C = CC + N#Cc1c[nH]c(C=O)n1 | 49 | 47 |
| ON1CC1C(F)F + ClCl = ON1C(Cl)C1C(F)F + Cl | -113 | -110 |
| ON1CC1C(F)F + ClCl = ON1CC1(Cl)C(F)F + Cl | -105 | -100 |
| ON1CC1C(F)F + C = CC1CN1O + FCF | 25 | 18 |
| FC(F)CS + C = CCS + FCF | 35 | 28 |
| FC(F)CS + ClCl = FC(F)C(S)Cl + Cl | -102 | -99 |
| FC(F)CS + C = CC(F)F + CS | 7 | -1 |
| FC(F)CS + ClCl = FC(F)(Cl)CS + Cl | -120 | -117 |
| CC1OCNCC1O + ClCl = CC1OCNC(Cl)C1O + Cl | -144 | -140 |
| CC1OCNCC1O = CC1OCNCC1=O + [H][H] | 77 | 39 |
| CC1OCNCC1O = CC1=CCNCO1 + O | 24 | -25 |
| CC1OCNCC1O = CC1C=CNCO1 + O | 33 | -15 |
| CC1OCNCC1O + ClCl = OC1CNCOC1CCl + Cl | -117 | -114 |
| NC(CC1CC1)c1ccco1 + C = CCC1CC1 + NCc1ccco1 | 25 | 15 |
| NC(CC1CC1)c1ccco1 + O[N+](=O)[O-] = NC(CC1CC1)c1cc([N+](=O)[O-])co1 + O | -116 | -109 |
| NC(CC1CC1)c1ccco1 + [H][H] = CC(C)CC(N)c1ccco1 | -154 | -121 |
| NC(CC1CC1)c1ccco1 + ClCl = NC(CC1CC1)c1ccc(Cl)o1 + Cl | -112 | -109 |
| NC(CC1CC1)c1ccco1 + [H][H] = CCCCC(N)c1ccco1 | -149 | -116 |
| NC(CC1CC1)c1ccco1 + ClCl = NC(Cl)(CC1CC1)c1ccco1 + Cl | -144 | -139 |
| NC(CC1CC1)c1ccco1 + ClCl = NC(CC1CC1)c1occc1Cl + Cl | -113 | -110 |
| NC(CC1CC1)c1ccco1 + C = CC(N)c1ccco1 + CC1CC1 | 14 | 5 |
| OB(O)C(Cl)CCOC(F)(F)F + C = CC(Cl)B(O)O + CCOC(F)(F)F | 14 | -1 |
| OB(O)C(Cl)CCOC(F)(F)F + ClCl = OB(O)C(Cl)CC(Cl)OC(F)(F)F + Cl | -118 | -116 |
| OB(O)C(Cl)CCOC(F)(F)F + C = CCC(Cl)B(O)O + COC(F)(F)F | 25 | 11 |
| OB(O)C(Cl)CCOC(F)(F)F + O = OB(O)C(O)CCOC(F)(F)F + Cl | 29 | 29 |
| OB(O)C(Cl)CCOC(F)(F)F + ClCl = OB(O)C(Cl)C(Cl)COC(F)(F)F + Cl | -105 | -104 |
| OB(O)C(Cl)CCOC(F)(F)F = OB(O)C=CCOC(F)(F)F + Cl | 71 | 22 |
| CN(C)c1cccc(NC(=O)CC(N)=O)c1 + O = CN(C)c1cccc(NC(=O)CC(=O)O)c1 + N | 11 | 11 |
| CN(C)c1cccc(NC(=O)CC(N)=O)c1 + ClCl = CN(C)c1cc(NC(=O)CC(N)=O)ccc1Cl + Cl | -114 | -109 |
| CN(C)c1cccc(NC(=O)CC(N)=O)c1 + ClCl = CN(C)c1cccc(NC(=O)C(Cl)C(N)=O)c1 + Cl | -104 | -98 |
| CN(C)c1cccc(NC(=O)CC(N)=O)c1 + O = CN(C)c1cccc(N)c1 + NC(=O)CC(=O)O | 21 | 12 |
| CN(C)c1cccc(NC(=O)CC(N)=O)c1 + C = CCC(=O)Nc1cccc(N(C)C)c1 + NC=O | 44 | 31 |
| CN(C)c1cccc(NC(=O)CC(N)=O)c1 + O[N+](=O)[O-] = CN(C)c1cc(NC(=O)CC(N)=O)cc([N+](=O)[O-])c1 + O | -134 | -127 |
| CN(C)c1cccc(NC(=O)CC(N)=O)c1 + O[N+](=O)[O-] = CN(C)c1cccc(NC(=O)CC(N)=O)c1[N+](=O)[O-] + O | -94 | -84 |
| CN(C)c1cccc(NC(=O)CC(N)=O)c1 + ClCl = CN(C)c1ccc(Cl)c(NC(=O)CC(N)=O)c1 + Cl | -124 | -120 |
| O=[N+]([O-])C1CCNCC1 + ClCl = O=[N+]([O-])C1CCNC(Cl)C1 + Cl | -149 | -147 |
| O=[N+]([O-])C1CCNCC1 + ClCl = O=[N+]([O-])C1CCNCC1Cl + Cl | -124 | -122 |
| O=[N+]([O-])C1CCNCC1 + 3 [H][H] = NC1CCNCC1 + 2 O | -428 | -414 |